## Enthalpies of homolysis, computed (gas phase, 298.15 K, some bonds left out, ±2 kJ/mol)

### CS(=O)c1ccno1

| bond | radicals formed | enthalpy of homolysis (kJ/mol) |
| --- | --- | --- |
| C-S | [CH3] + O=[S]c1ccno1 | 219.8 |
| C-S | C[S]=O + [c]1ccno1 | 283.0 |
| C-H | [CH2]S(=O)c1ccno1 + [H] | 431.3 |
| C-H | CS(=O)c1[c]cno1 + [H] | 516.3 |
| C-H | CS(=O)c1c[c]no1 + [H] | 490.0 |

### CC(C)(C)C1OC1c1ccc(Cl)cc1

| bond | radicals formed | enthalpy of homolysis (kJ/mol) |
| --- | --- | --- |
| C-C | [CH3] + C[C](C)C1OC1c1ccc(Cl)cc1 | 354.5 |
| C-C | C[C](C)C + Clc1ccc(C2[CH]O2)cc1 | 393.7 |
| C-C | CC(C)(C)C1[CH]O1 + Clc1cc[c]cc1 | 462.1 |
| C-Cl | CC(C)(C)C1OC1c1cc[c]cc1 + [Cl] | 406.6 |
| C-H | [CH2]C(C)(C)C1OC1c1ccc(Cl)cc1 + [H] | 429.0 |
| C-H | CC(C)(C)[C]1OC1c1ccc(Cl)cc1 + [H] | 428.2 |
| C-H | CC(C)(C)C1O[C]1c1ccc(Cl)cc1 + [H] | 399.4 |
| C-H | CC(C)(C)C1OC1c1[c]cc(Cl)cc1 + [H] | 473.0 |
| C-H | CC(C)(C)C1OC1c1c[c]c(Cl)cc1 + [H] | 478.5 |

### CC(=O)CNS(=O)(=O)CC1CC1

| bond | radicals formed | enthalpy of homolysis (kJ/mol) |
| --- | --- | --- |
| C-C | [CH3] + O=[C]CNS(=O)(=O)CC1CC1 | 364.7 |
| C-C | C[C]=O + [CH2]NS(=O)(=O)CC1CC1 | 336.1 |
| C-N | [CH2]C(C)=O + [NH]S(=O)(=O)CC1CC1 | 350.2 |
| N-S | CC(=O)C[NH] + O=[S](=O)CC1CC1 | 313.6 |
| C-S | CC(=O)CN[S](=O)=O + [CH2]C1CC1 | 304.4 |
| C-C | [CH2]S(=O)(=O)NCC(C)=O + [CH]1CC1 | 426.3 |
| C-H | [CH2]C(=O)CNS(=O)(=O)CC1CC1 + [H] | 403.9 |
| C-H | CC(=O)[CH]NS(=O)(=O)CC1CC1 + [H] | 341.3 |
| N-H | CC(=O)C[N]S(=O)(=O)CC1CC1 + [H] | 433.7 |
| C-H | CC(=O)CNS(=O)(=O)[CH]C1CC1 + [H] | 411.3 |
| C-H | CC(=O)CNS(=O)(=O)C[C]1CC1 + [H] | 452.8 |
| C-H | CC(=O)CNS(=O)(=O)CC1[CH]C1 + [H] | 457.0 |

### FC(F)(F)OC1OC1c1ccc(Cl)cc1

| bond | radicals formed | enthalpy of homolysis (kJ/mol) |
| --- | --- | --- |
| C-F | [F] + F[C](F)OC1OC1c1ccc(Cl)cc1 | 535.7 |
| C-O | [O]C(F)(F)F + Clc1ccc(C2[CH]O2)cc1 | 441.4 |
| C-C | FC(F)(F)OC1[CH]O1 + Clc1cc[c]cc1 | 463.3 |
| C-Cl | FC(F)(F)OC1OC1c1cc[c]cc1 + [Cl] | 405.7 |
| C-H | FC(F)(F)O[C]1OC1c1ccc(Cl)cc1 + [H] | 440.5 |
| C-H | FC(F)(F)OC1O[C]1c1ccc(Cl)cc1 + [H] | 409.9 |
| C-H | FC(F)(F)OC1OC1c1[c]cc(Cl)cc1 + [H] | 476.8 |
| C-H | FC(F)(F)OC1OC1c1c[c]c(Cl)cc1 + [H] | 480.1 |

### CC(=O)NCCCCCN

| bond | radicals formed | enthalpy of homolysis (kJ/mol) |
| --- | --- | --- |
| C-C | [CH3] + NCCCCCN[C]=O | 363.7 |
| C-N | C[C]=O + [NH]CCCCCN | 404.4 |
| C-N | CC([NH])=O + [CH2]CCCCN | 401.5 |
| C-C | [CH2]NC(C)=O + [CH2]CCCN | 348.9 |
| C-C | [CH2]CNC(C)=O + [CH2]CCN | 375.4 |
| C-C | [CH2]CCNC(C)=O + [CH2]CN | 372.9 |
| C-C | [CH2]CCCNC(C)=O + [CH2]N | 342.4 |
| C-N | [CH2]CCCCNC(C)=O + [NH2] | 357.2 |
| C-H | [CH2]C(=O)NCCCCCN + [H] | 414.1 |
| N-H | CC(=O)[N]CCCCCN + [H] | 448.0 |
| C-H | CC(=O)N[CH]CCCCN + [H] | 380.2 |
| C-H | CC(=O)NC[CH]CCCN + [H] | 404.8 |
| C-H | CC(=O)NCC[CH]CCN + [H] | 398.0 |
| C-H | CC(=O)NCCC[CH]CN + [H] | 401.3 |
| C-H | CC(=O)NCCCC[CH]N + [H] | 385.4 |
| N-H | CC(=O)NCCCCC[NH] + [H] | 410.6 |

### C=CCC=C[N+](=O)[O-]

| bond | radicals formed | enthalpy of homolysis (kJ/mol) |
| --- | --- | --- |
| C-C | [CH]=C + [CH2]C=C[N+](=O)[O-] | 355.1 |
| C-C | [CH2]C=C + [CH]=C[N+](=O)[O-] | 376.3 |
| C-H | [CH]=CCC=C[N+](=O)[O-] + [H] | 466.3 |
| C-H | C=[C]CC=C[N+](=O)[O-] + [H] | 454.3 |
| C-H | C=C[CH]C=C[N+](=O)[O-] + [H] | 320.1 |
| C-H | C=CC[C]=C[N+](=O)[O-] + [H] | 459.3 |
| C-H | C=CCC=[C][N+](=O)[O-] + [H] | 490.7 |
| C-N | [CH]=CCC=C + O=[N+][O-] | 302.9 |